Calculated reaction thermochemistry (gas phase, 298.15 K, ±3 kJ/mol):

| reaction | type | heat of reaction (kJ/mol) | ΔG (kJ/mol) |
| --- | --- | --- | --- |
| CC(C)(C)c1ccc(Br)o1 + nitric acid (O[N+](=O)[O-]) -> CC(C)(C)c1oc(Br)cc1[N+](=O)[O-] + water (O) | nitration of the aromatic ring with nitric acid | -101.9 | -93.6 |
| CC(C)(C)c1ccc(Br)o1 + chlorine (ClCl) -> CC(C)(C)c1cc(Cl)c(Br)o1 + hydrogen chloride (Cl) | chlorination of the aromatic ring | -108.9 | -106.8 |
| CC(C)(C)c1ccc(Br)o1 + nitric acid (O[N+](=O)[O-]) -> CC(C)(C)c1cc([N+](=O)[O-])c(Br)o1 + water (O) | nitration of the aromatic ring with nitric acid | -107.1 | -101.0 |
| CC(C)(C)c1ccc(Br)o1 + hydrogen chloride (Cl) -> CC(C)(C)c1ccc(Cl)o1 + hydrogen bromide (Br) | exchange of bromine for chlorine | 3.2 | 3.2 |
| CC(C)(C)c1ccc(C2CC2)o1 + chlorine (ClCl) -> CC(C)(C)c1oc(C2CC2)cc1Cl + hydrogen chloride (Cl) | chlorination of the aromatic ring | -105.9 | -103.0 |
| CC(C)(C)c1ccc(C2CC2)o1 + nitric acid (O[N+](=O)[O-]) -> CC(C)(C)c1cc([N+](=O)[O-])c(C2CC2)o1 + water (O) | nitration of the aromatic ring with nitric acid | -126.2 | -120.2 |
| CC(C)(C)c1ccc(C2CC2)o1 + hydrogen ([H][H]) -> CC(C)c1ccc(C(C)(C)C)o1 | opening of the three-membered ring with hydrogen | -156.3 | -122.7 |
| CC(C)(C)c1ccc(C2CC2)o1 + hydrogen ([H][H]) -> CCCc1ccc(C(C)(C)C)o1 | opening of the three-membered ring with hydrogen | -151.0 | -118.1 |
| CC(C)(C)c1ccc(Cl)o1 + chlorine (ClCl) -> CC(C)(C)c1cc(Cl)c(Cl)o1 + hydrogen chloride (Cl) | chlorination of the aromatic ring | -108.2 | -106.1 |
| CC(C)(C)c1ccc(Cl)o1 + chlorine (ClCl) -> CC(C)(CCl)c1ccc(Cl)o1 + hydrogen chloride (Cl) | chlorination of a saturated carbon | -118.0 | -115.2 |
| CC(C)(C)c1ccc(Cl)o1 + nitric acid (O[N+](=O)[O-]) -> CC(C)(C)c1oc(Cl)cc1[N+](=O)[O-] + water (O) | nitration of the aromatic ring with nitric acid | -101.8 | -93.5 |
| CC(C)(C)c1ccc(Cl)o1 + methane (C) -> isobutane (CC(C)C) + Cc1ccc(Cl)o1 | exchange of groups with methane | 19.8 | 11.0 |